Bonds broken and formed, calculated (gas phase, 298.15 K, bond dissociation enthalpies in kJ/mol, ±2 kJ/mol)

CN(C)N1CCC(C2CC2)CC1=O + N -> NN1CCC(C2CC2)CC1=O + CNC; broken N-N in CN(C)N1CCC(C2CC2)CC1=O 286, N-H in N 449; formed N-N in NN1CCC(C2CC2)CC1=O 315, N-H in CNC 393; ΔH 735 - 708 = 27 kJ/mol